## Bond dissociation enthalpy by substituent (calculated, isolated molecules, 298.15 K, from a machine-learned potential, ±0.03 eV)

substituent: molecule, product, bond dissociation enthalpy (eV)
isopropyl: CC(C)c1c[nH]c2cc(-c3ccccc3)ccc12, CC(C)c1c[nH]c2[c]c(-c3ccccc3)ccc12 + [H], 4.913
cyclopropyl: c1ccc(-c2ccc3c(C4CC4)c[nH]c3c2)cc1, [c]1c(-c2ccccc2)ccc2c(C3CC3)c[nH]c12 + [H], 4.914
aminomethyl: NCc1c[nH]c2cc(-c3ccccc3)ccc12, NCc1c[nH]c2[c]c(-c3ccccc3)ccc12 + [H], 4.916
methyl: Cc1c[nH]c2cc(-c3ccccc3)ccc12, Cc1c[nH]c2[c]c(-c3ccccc3)ccc12 + [H], 4.917
dimethylamino: CN(C)c1c[nH]c2cc(-c3ccccc3)ccc12, CN(C)c1c[nH]c2[c]c(-c3ccccc3)ccc12 + [H], 4.918
vinyl: C=Cc1c[nH]c2cc(-c3ccccc3)ccc12, C=Cc1c[nH]c2[c]c(-c3ccccc3)ccc12 + [H], 4.919
methylthio: CSc1c[nH]c2cc(-c3ccccc3)ccc12, CSc1c[nH]c2[c]c(-c3ccccc3)ccc12 + [H], 4.919
H: c1ccc(-c2ccc3cc[nH]c3c2)cc1, [c]1c(-c2ccccc2)ccc2cc[nH]c12 + [H], 4.920
mercapto: Sc1c[nH]c2cc(-c3ccccc3)ccc12, Sc1c[nH]c2[c]c(-c3ccccc3)ccc12 + [H], 4.923
methoxy: COc1c[nH]c2cc(-c3ccccc3)ccc12, COc1c[nH]c2[c]c(-c3ccccc3)ccc12 + [H], 4.925
acetyl: CC(=O)c1c[nH]c2cc(-c3ccccc3)ccc12, CC(=O)c1c[nH]c2[c]c(-c3ccccc3)ccc12 + [H], 4.925
hydroxy: Oc1c[nH]c2cc(-c3ccccc3)ccc12, Oc1c[nH]c2[c]c(-c3ccccc3)ccc12 + [H], 4.925
carbamoyl: NC(=O)c1c[nH]c2cc(-c3ccccc3)ccc12, NC(=O)c1c[nH]c2[c]c(-c3ccccc3)ccc12 + [H], 4.927
ethynyl: C#Cc1c[nH]c2cc(-c3ccccc3)ccc12, C#Cc1c[nH]c2[c]c(-c3ccccc3)ccc12 + [H], 4.929
bromo: Brc1c[nH]c2cc(-c3ccccc3)ccc12, Brc1c[nH]c2[c]c(-c3ccccc3)ccc12 + [H], 4.929
formyl: O=Cc1c[nH]c2cc(-c3ccccc3)ccc12, O=Cc1c[nH]c2[c]c(-c3ccccc3)ccc12 + [H], 4.929
chloro: Clc1c[nH]c2cc(-c3ccccc3)ccc12, Clc1c[nH]c2[c]c(-c3ccccc3)ccc12 + [H], 4.930
fluoro: Fc1c[nH]c2cc(-c3ccccc3)ccc12, Fc1c[nH]c2[c]c(-c3ccccc3)ccc12 + [H], 4.932
carboxy: O=C(O)c1c[nH]c2cc(-c3ccccc3)ccc12, O=C(O)c1c[nH]c2[c]c(-c3ccccc3)ccc12 + [H], 4.932
cyano: N#Cc1c[nH]c2cc(-c3ccccc3)ccc12, N#Cc1c[nH]c2[c]c(-c3ccccc3)ccc12 + [H], 4.943

dimethylamino: CN(C)c1c[nH]c(N)n1, CN(C)C1=C[N]C(N)=N1 + [H], 3.053
amino: Nc1c[nH]c(N)n1, NC1=C[N]C(N)=N1 + [H], 3.088
hydroxy: Nc1nc(O)c[nH]1, NC1=NC(O)=C[N]1 + [H], 3.190
methylthio: CSc1c[nH]c(N)n1, CSC1=C[N]C(N)=N1 + [H], 3.222
fluoro: Nc1nc(F)c[nH]1, NC1=NC(F)=C[N]1 + [H], 3.334
vinyl: C=Cc1c[nH]c(N)n1, C=CC1=C[N]C(N)=N1 + [H], 3.364
chloro: Nc1nc(Cl)c[nH]1, NC1=NC(Cl)=C[N]1 + [H], 3.376
acetoxy: CC(=O)Oc1c[nH]c(N)n1, CC(=O)OC1=C[N]C(N)=N1 + [H], 3.383
bromo: Nc1nc(Br)c[nH]1, NC1=NC(Br)=C[N]1 + [H], 3.387
methyl: Cc1c[nH]c(N)n1, CC1=C[N]C(N)=N1 + [H], 3.416
ethyl: CCc1c[nH]c(N)n1, CCC1=C[N]C(N)=N1 + [H], 3.426
isopropyl: CC(C)c1c[nH]c(N)n1, CC(C)C1=C[N]C(N)=N1 + [H], 3.431
hydroxymethyl: Nc1nc(CO)c[nH]1, NC1=NC(CO)=C[N]1 + [H], 3.436
tert-butyl: CC(C)(C)c1c[nH]c(N)n1, CC(C)(C)C1=C[N]C(N)=N1 + [H], 3.443
benzyl: Nc1nc(Cc2ccccc2)c[nH]1, NC1=NC(Cc2ccccc2)=C[N]1 + [H], 3.446
aminomethyl: NCc1c[nH]c(N)n1, NCC1=C[N]C(N)=N1 + [H], 3.456
H: Nc1ncc[nH]1, NC1=NC=C[N]1 + [H], 3.478
acetyl: CC(=O)c1c[nH]c(N)n1, CC(=O)C1=C[N]C(N)=N1 + [H], 3.520
formyl: Nc1nc(C=O)c[nH]1, NC1=NC(C=O)=C[N]1 + [H], 3.533
methylsulfonyl: CS(=O)(=O)c1c[nH]c(N)n1, CS(=O)(=O)C1=C[N]C(N)=N1 + [H], 3.630

tert-butyl: CC(C)(C)CNS(=O)(=O)CC(C)(C)C, CC(C)(C)C[N]S(=O)(=O)CC(C)(C)C + [H], 4.279
methyl: CCS(=O)(=O)NCC(C)(C)C, CCS(=O)(=O)[N]CC(C)(C)C + [H], 4.283
isopropyl: CC(C)CS(=O)(=O)NCC(C)(C)C, CC(C)CS(=O)(=O)[N]CC(C)(C)C + [H], 4.299
amino: CC(C)(C)CNS(=O)(=O)CN, CC(C)(C)C[N]S(=O)(=O)CN + [H], 4.311
hydroxymethyl: CC(C)(C)CNS(=O)(=O)CCO, CC(C)(C)C[N]S(=O)(=O)CCO + [H], 4.323
phenyl: CC(C)(C)CNS(=O)(=O)Cc1ccccc1, CC(C)(C)C[N]S(=O)(=O)Cc1ccccc1 + [H], 4.333
dimethylamino: CN(C)CS(=O)(=O)NCC(C)(C)C, CN(C)CS(=O)(=O)[N]CC(C)(C)C + [H], 4.358
ethynyl: C#CCS(=O)(=O)NCC(C)(C)C, C#CCS(=O)(=O)[N]CC(C)(C)C + [H], 4.373
hydroxy: CC(C)(C)CNS(=O)(=O)CO, CC(C)(C)C[N]S(=O)(=O)CO + [H], 4.385
acetamido: CC(=O)NCS(=O)(=O)NCC(C)(C)C, CC(=O)NCS(=O)(=O)[N]CC(C)(C)C + [H], 4.385
bromo: CC(C)(C)CNS(=O)(=O)CBr, CC(C)(C)C[N]S(=O)(=O)CBr + [H], 4.392
cyano: CC(C)(C)CNS(=O)(=O)CC#N, CC(C)(C)C[N]S(=O)(=O)CC#N + [H], 4.395
acetoxy: CC(=O)OCS(=O)(=O)NCC(C)(C)C, CC(=O)OCS(=O)(=O)[N]CC(C)(C)C + [H], 4.399
carbamoyl: CC(C)(C)CNS(=O)(=O)CC(N)=O, CC(C)(C)C[N]S(=O)(=O)CC(N)=O + [H], 4.412
methylthio: CSCS(=O)(=O)NCC(C)(C)C, CSCS(=O)(=O)[N]CC(C)(C)C + [H], 4.418
acetyl: CC(=O)CS(=O)(=O)NCC(C)(C)C, CC(=O)CS(=O)(=O)[N]CC(C)(C)C + [H], 4.434
benzyl: CC(C)(C)CNS(=O)(=O)CCc1ccccc1, CC(C)(C)C[N]S(=O)(=O)CCc1ccccc1 + [H], 4.445
methoxycarbonyl: COC(=O)CS(=O)(=O)NCC(C)(C)C, COC(=O)CS(=O)(=O)[N]CC(C)(C)C + [H], 4.455
carboxy: CC(C)(C)CNS(=O)(=O)CC(=O)O, CC(C)(C)C[N]S(=O)(=O)CC(=O)O + [H], 4.462
methylsulfonyl: CC(C)(C)CNS(=O)(=O)CS(C)(=O)=O, CC(C)(C)C[N]S(=O)(=O)CS(C)(=O)=O + [H], 4.514